**Reaction enthalpies from bond strengths (computed, isolated molecules, 298.15 K, bond dissociation enthalpies in kJ/mol, machine-learned potential, ±2 kJ/mol)**

CC(C)c1nc(Br)co1 + hydrogen chloride, Cl -> CC(C)Cl + Brc1cocn1
Broken: C-C in CC(C)c1nc(Br)co1 469, Cl-H in hydrogen chloride, Cl 431
Formed: C-Cl in CC(C)Cl 357, C-H in Brc1cocn1 500
ΔH = 900 - 857 = 43 kJ/mol

C=CCC=NCCc1ccccc1 + water, O -> C=C(O)CC=NCCc1ccccc1 + hydrogen, [H][H]
Broken: C-H in C=CCC=NCCc1ccccc1 451, O-H in water, O 496
Formed: C-O in C=C(O)CC=NCCc1ccccc1 468, H-H in hydrogen, [H][H] 435
ΔH = 947 - 903 = 44 kJ/mol

FCOCc1nnon1 + hydrogen chloride, Cl -> FC(Cl)OCc1nnon1 + hydrogen, [H][H]
Broken: C-H in FCOCc1nnon1 418, Cl-H in hydrogen chloride, Cl 431
Formed: C-Cl in FC(Cl)OCc1nnon1 358, H-H in hydrogen, [H][H] 435
ΔH = 849 - 793 = 56 kJ/mol